Conformers of NC(=O)c1[nH]ncc1OCC/N=C/n1cnnn1, calculated (isolated molecules, atoms numbered as in the SMILES, hydrogens last, machine-learned potential, ±0.004 eV)

conformer: shape | energy above the lowest (eV)
- 1: H19-N1-C2-O3 -171°; N1-C2-C4-N5 178°; C7-C8-O9-C10 -39°; C8-O9-C10-C11 -67°; O9-C10-C11-N12 -60° | 0.000
- 2: H19-N1-C2-O3 -8°; N1-C2-C4-N5 178°; C7-C8-O9-C10 -40°; C8-O9-C10-C11 -68°; O9-C10-C11-N12 -62° | 0.000
- 3: H19-N1-C2-O3 -174°; N1-C2-C4-N5 177°; C7-C8-O9-C10 -45°; C8-O9-C10-C11 -60°; O9-C10-C11-N12 -51° | 0.086
- 4: H19-N1-C2-O3 -2°; N1-C2-C4-N5 -179°; C7-C8-O9-C10 -9°; C8-O9-C10-C11 -77°; O9-C10-C11-N12 177° | 0.098
- 5: H19-N1-C2-O3 -177°; N1-C2-C4-N5 -180°; C7-C8-O9-C10 -8°; C8-O9-C10-C11 -77°; O9-C10-C11-N12 -179° | 0.102